**Reaction enthalpies from bond strengths, computed (gas phase, 298.15 K, bond dissociation enthalpies in kJ/mol, ±1.9 kJ/mol)**

N#CCC=CP + C (methane) -> CC#N (acetonitrile) + CC=CP
Broken: C-C in N#CCC=CP 435.9, C-H in C (methane) 438.0
Formed: C-C in CC#N (acetonitrile) 511.7, C-H in CC=CP 359.5
ΔH = 873.9 - 871.2 = 2.7 kJ/mol

NC(=O)C=CP + ClCl (chlorine) -> PC=CCl + NC(=O)Cl
Broken: C-C in NC(=O)C=CP 411.1, Cl-Cl in ClCl (chlorine) 242.0
Formed: C-Cl in PC=CCl 393.2, C-Cl in NC(=O)Cl 353.2
ΔH = 653.1 - 746.4 = -93.3 kJ/mol

O=C(O)CC=CP + F (hydrogen fluoride) -> FCC=CP + O=CO (formic acid)
Broken: C-C in O=C(O)CC=CP 320.7, F-H in F (hydrogen fluoride) 570.3
Formed: C-F in FCC=CP 399.8, C-H in O=CO (formic acid) 411.6
ΔH = 891.0 - 811.4 = 79.6 kJ/mol